# Reaction enthalpies from bond strengths (computed, gas phase, 298.15 K, bond dissociation enthalpies in kcal/mol, from a machine-learned potential, ±0.5 kcal/mol)

CC(=O)Nc1ccc(C=O)nn1 + [H][H] (hydrogen) → O=Cc1cccnn1 + CC(N)=O (acetamide): ΔH -3.6 kcal/mol
  broken: C-N in CC(=O)Nc1ccc(C=O)nn1 113.3, H-H in [H][H] (hydrogen) 104.1
  formed: C-H in O=Cc1cccnn1 109.4, N-H in CC(N)=O (acetamide) 111.6